Interaction energies (computed, isolated molecules, molecules kept rigid in the shapes that they have in contact, zero with the same shapes far apart, machine-learned potential, ±0.4 kJ/mol)

NCCC(Cl)Cl and uracil, O=c1cc[nH]c(=O)[nH]1, N···H:

distance (Å),energy (kJ/mol)
1.47,-21
1.67,-49
1.87,-55
2.07,-52
2.27,-45
2.57,-34
2.87,-24
3.37,-14
3.87,-8
4.87,-3
5.87,-1
7.87,0

CP(C)C=O and methylamine, CN, C···N:

distance (Å),energy (kJ/mol)
2.83,-13
3.03,-21
3.23,-22
3.43,-21
3.63,-19
3.93,-16
4.23,-12
4.73,-8
5.23,-5
6.23,-2
7.23,-1
9.23,0

CC(C)(C)CO and formamide, NC=O, H···O:

distance (Å),energy (kJ/mol)
1.49,-19
1.69,-41
1.89,-46
2.09,-44
2.29,-38
2.59,-29
2.89,-21
3.39,-12
3.89,-7
4.89,-3
5.89,-1
7.89,-1

C[C@@H](S)C=O and acetaldehyde, CC=O, S···O:

distance (Å),energy (kJ/mol)
3.06,-11
3.26,-22
3.46,-24
3.66,-23
3.86,-20
4.16,-16
4.46,-12
4.96,-7
5.46,-4
6.46,-2
7.46,-1
9.46,0

hydrosulfide, [SH-] and acrolein, C=CC=O, S···H:

distance (Å),energy (kJ/mol)
2.15,-45
2.35,-55
2.55,-57
2.75,-56
2.95,-52
3.25,-46
3.55,-39
4.05,-30
4.55,-23
5.55,-13
6.55,-8
8.55,-4

CC(=S)C(F)F and acetylene, C#C, S···C:

distance (Å),energy (kJ/mol)
3.45,-5
3.65,-9
3.85,-9
4.05,-9
4.25,-8
4.55,-6
4.85,-5
5.35,-3
5.85,-2
6.85,-1
7.85,0
9.85,0